Computed bonds broken and formed (isolated molecules, 298.15 K, bond dissociation enthalpies in kcal/mol, ±0.6 kcal/mol):

CC(=O)NCC(=O)C=C(O)c1ccco1 + OO -> O=C(C=C(O)c1ccco1)CO + CC(=O)NO
Broken: C-N in CC(=O)NCC(=O)C=C(O)c1ccco1 90.6, O-O in OO 50.1
Formed: C-O in O=C(C=C(O)c1ccco1)CO 89.4, N-O in CC(=O)NO 70.3
ΔH = 140.7 - 159.7 = -19.0 kcal/mol

C=CCC(C)CO + OO -> O + CC(CO)CC=CO
Broken: H-C in C=CCC(C)CO 111.2, O-O in OO 50.1
Formed: H-O in O 118.6, C-O in CC(CO)CC=CO 110.3
ΔH = 161.3 - 228.9 = -67.6 kcal/mol

COCN=CCCc1ccccc1 + [H][H] -> COC + N=CCCc1ccccc1
Broken: C-N in COCN=CCCc1ccccc1 74.5, H-H in [H][H] 104.1
Formed: C-H in COC 96.1, N-H in N=CCCc1ccccc1 90.1
ΔH = 178.6 - 186.2 = -7.6 kcal/mol